Calculated conformers (isolated molecules, atoms numbered as in the SMILES, hydrogens last, machine-learned potential, ±0.4 kJ/mol)

CC(=O)NCS[C@@H]1CCOC[C@@H]1[C@H](C)CO:

| conformer | shape | energy above the lowest (kJ/mol) |
| --- | --- | --- |
| 1 | C1-C2-N4-C5 170°; C2-N4-C5-S6 -82°; N4-C5-S6-C7 -72°; C5-S6-C7-C8 -80°; C11-C12-C13-C14 -171°; S6 on C7 axial; C13 on C12 equatorial | 0.00 |
| 2 | C1-C2-N4-C5 173°; C2-N4-C5-S6 -84°; N4-C5-S6-C7 -73°; C5-S6-C7-C8 -75°; C11-C12-C13-C14 123°; S6 on C7 equatorial; C13 on C12 axial; hydrogen bond O16-H···O10 1.85 Å | 2.63 |
| 3 | C1-C2-N4-C5 -174°; C2-N4-C5-S6 104°; N4-C5-S6-C7 -65°; C5-S6-C7-C8 -76°; C11-C12-C13-C14 -151°; S6 on C7 equatorial; C13 on C12 axial | 3.92 |
| 4 | C1-C2-N4-C5 15°; C2-N4-C5-S6 71°; N4-C5-S6-C7 53°; C5-S6-C7-C8 -169°; C11-C12-C13-C14 147°; S6 on C7 equatorial; C13 on C12 axial | 10.96 |
| 5 | C1-C2-N4-C5 -174°; C2-N4-C5-S6 81°; N4-C5-S6-C7 66°; C5-S6-C7-C8 -106°; C11-C12-C13-C14 74°; S6 on C7 axial; C13 on C12 equatorial | 11.92 |

CC(=O)NCS[C@@H]1CCOC[C@H]1[C@@H](C)CO:

| conformer | shape | energy above the lowest (kJ/mol) |
| --- | --- | --- |
| 1 | C1-C2-N4-C5 -176°; C2-N4-C5-S6 -122°; N4-C5-S6-C7 87°; C5-S6-C7-C8 63°; C11-C12-C13-C14 -78°; S6 on C7 equatorial; C13 on C12 equatorial | 0.00 |
| 2 | C1-C2-N4-C5 -175°; C2-N4-C5-S6 123°; N4-C5-S6-C7 -67°; C5-S6-C7-C8 87°; C11-C12-C13-C14 -74°; S6 on C7 equatorial; C13 on C12 equatorial | 0.72 |
| 3 | C1-C2-N4-C5 178°; C2-N4-C5-S6 -124°; N4-C5-S6-C7 88°; C5-S6-C7-C8 -52°; C11-C12-C13-C14 79°; S6 on C7 equatorial; C13 on C12 equatorial | 3.51 |
| 4 | C1-C2-N4-C5 180°; C2-N4-C5-S6 117°; N4-C5-S6-C7 -86°; C5-S6-C7-C8 62°; C11-C12-C13-C14 57° | 11.10 |
| 5 | C1-C2-N4-C5 14°; C2-N4-C5-S6 82°; N4-C5-S6-C7 168°; C5-S6-C7-C8 58°; C11-C12-C13-C14 -82°; S6 on C7 equatorial; C13 on C12 equatorial | 17.24 |

C=CC[Si](C)(C)N(C(=O)n1ncnn1)c1nncn1C(C)=O:

| conformer | shape | energy above the lowest (kJ/mol) |
| --- | --- | --- |
| 1 | C1-C2-C3-Si4 -102°; C2-C3-Si4-C5 69°; C3-Si4-N7-C8 65°; Si4-N7-C8-O9 -5°; N7-C8-N10-N11 152° | 0.00 |
| 2 | C1-C2-C3-Si4 -102°; C2-C3-Si4-C5 71°; C3-Si4-N7-C8 -58°; Si4-N7-C8-O9 -4°; N7-C8-N10-N11 152° | 0.50 |
| 3 | C1-C2-C3-Si4 101°; C2-C3-Si4-C5 54°; C3-Si4-N7-C8 -63°; Si4-N7-C8-O9 7°; N7-C8-N10-N11 154° | 3.41 |
| 4 | C1-C2-C3-Si4 126°; C2-C3-Si4-C5 82°; C3-Si4-N7-C8 -31°; Si4-N7-C8-O9 162°; N7-C8-N10-N11 166° | 6.33 |
| 5 | C1-C2-C3-Si4 -108°; C2-C3-Si4-C5 146°; C3-Si4-N7-C8 60°; Si4-N7-C8-O9 6°; N7-C8-N10-N11 -28° | 8.52 |

C=C[C@@H](Cl)O/C=C/[SiH3]:

| conformer | shape | energy above the lowest (kJ/mol) |
| --- | --- | --- |
| 1 | C1-C2-C3-Cl4 112°; C2-C3-O5-C6 164°; C3-O5-C6-C7 5° | 0.00 |
| 2 | C1-C2-C3-Cl4 112°; C2-C3-O5-C6 170°; C3-O5-C6-C7 -180° | 3.16 |
| 3 | C1-C2-C3-Cl4 9°; C2-C3-O5-C6 161°; C3-O5-C6-C7 4° | 3.91 |
| 4 | C1-C2-C3-Cl4 7°; C2-C3-O5-C6 -58°; C3-O5-C6-C7 173° | 7.17 |
| 5 | C1-C2-C3-Cl4 118°; C2-C3-O5-C6 -59°; C3-O5-C6-C7 169° | 8.75 |

O=CCOC(=S)Cc1ccc(Cl)cc1:

| conformer | shape | energy above the lowest (kJ/mol) |
| --- | --- | --- |
| 1 | O1-C2-C3-O4 -6°; C2-C3-O4-C5 -78°; C3-O4-C5-S6 -2°; O4-C5-C7-C8 76°; C5-C7-C8-C9 -89° | 0.00 |
| 2 | O1-C2-C3-O4 4°; C2-C3-O4-C5 78°; C3-O4-C5-S6 4°; O4-C5-C7-C8 87°; C5-C7-C8-C9 95° | 1.50 |
| 3 | O1-C2-C3-O4 5°; C2-C3-O4-C5 75°; C3-O4-C5-S6 4°; O4-C5-C7-C8 59°; C5-C7-C8-C9 -135° | 1.92 |
| 4 | O1-C2-C3-O4 -9°; C2-C3-O4-C5 -79°; C3-O4-C5-S6 -3°; O4-C5-C7-C8 -106°; C5-C7-C8-C9 58° | 2.03 |
| 5 | O1-C2-C3-O4 -1°; C2-C3-O4-C5 176°; C3-O4-C5-S6 3°; O4-C5-C7-C8 76°; C5-C7-C8-C9 96° | 2.76 |

CO[C@@H]1CCCSC1:

| conformer | shape | energy above the lowest (kJ/mol) |
| --- | --- | --- |
| 1 | C1-O2-C3-C4 -161°; O2 on C3 equatorial | 0.00 |
| 2 | C1-O2-C3-C4 -177°; O2 on C3 axial | 5.45 |
| 3 | C1-O2-C3-C4 -68°; O2 on C3 axial | 9.24 |
| 4 | C1-O2-C3-C4 64°; O2 on C3 equatorial | 10.43 |
| 5 | C1-O2-C3-C4 -63° | 25.84 |